# Vibrations (calculated, isolated molecules, harmonic)

## N/C=C/[C@H](O)C1CCC1, C7H13NO

Harmonic vibrations (cm^-1): 56, 82, 119, 164, 194, 222, 313, 338, 365, 383, 400, 508, 563, 638, 656, 783, 797, 837, 910, 936, 963, 967, 983, 1029, 1040, 1080, 1108, 1122, 1169, 1203, 1217, 1233, 1256, 1259, 1270, 1288, 1292, 1319, 1330, 1343, 1396, 1447, 1482, 1490, 1517, 1657, 1730, 2971, 3050, 3055, 3062, 3066, 3113, 3123, 3135, 3140, 3166, 3568, 3673, 3834
Zero-point energy: 122.1 kcal/mol
Entropy at 298.15 K (vibrations below 60 cm^-1 counted as 60): 408.5 J/(mol K)
Rotational constants (GHz): 2.942, 0.865, 0.707

## C#Cc1cc(Cc2ccccc2)[nH]n1, C12H10N2

Harmonic vibrations (cm^-1): 13, 24, 57, 123, 132, 222, 252, 297, 331, 410, 460, 475, 526, 563, 568, 616, 619, 628, 669, 674, 710, 712, 723, 789, 809, 835, 863, 931, 942, 990, 1001, 1009, 1019, 1043, 1050, 1100, 1147, 1174, 1193, 1200, 1203, 1232, 1291, 1322, 1336, 1364, 1420, 1462, 1479, 1487, 1497, 1534, 1604, 1634, 1654, 2180, 3046, 3092, 3172, 3173, 3189, 3198, 3210, 3272, 3466, 3657
Zero-point energy: 118.8 kcal/mol
Entropy at 298.15 K (vibrations below 60 cm^-1 counted as 60): 450.8 J/(mol K)
Rotational constants (GHz): 2.339, 0.311, 0.306

## CC(=O)OCC(=O)O/N=C/[C@H]1CO1, C7H9NO5

Harmonic vibrations (cm^-1): 28, 52, 58, 70, 82, 103, 112, 146, 208, 251, 313, 325, 365, 388, 472, 493, 534, 596, 600, 640, 717, 843, 860, 863, 889, 940, 979, 1005, 1008, 1055, 1072, 1097, 1124, 1162, 1164, 1182, 1223, 1269, 1274, 1306, 1322, 1403, 1418, 1440, 1456, 1481, 1487, 1529, 1694, 1814, 1859, 3068, 3106, 3117, 3145, 3145, 3167, 3174, 3185, 3216
Zero-point energy: 103.1 kcal/mol
Entropy at 298.15 K (vibrations below 60 cm^-1 counted as 60): 493.6 J/(mol K)
Rotational constants (GHz): 2.497, 0.277, 0.267

## SC1=CCC[C@H]1Oc1ccccc1, C11H12OS

Harmonic vibrations (cm^-1): 34, 60, 80, 121, 171, 216, 230, 257, 330, 352, 419, 421, 465, 515, 551, 608, 625, 656, 703, 764, 816, 831, 842, 843, 880, 900, 923, 954, 972, 978, 997, 1014, 1027, 1045, 1065, 1095, 1104, 1136, 1171, 1188, 1194, 1244, 1273, 1282, 1307, 1327, 1341, 1354, 1359, 1386, 1486, 1491, 1507, 1532, 1636, 1651, 1664, 2700, 3015, 3034, 3068, 3086, 3126, 3184, 3191, 3204, 3206, 3212, 3224
Zero-point energy: 126.7 kcal/mol
Entropy at 298.15 K (vibrations below 60 cm^-1 counted as 60): 450.6 J/(mol K)
Rotational constants (GHz): 1.431, 0.398, 0.335

## C=CC[C@](N)(O)Cc1ccc(F)cc1, C11H14FNO

Harmonic vibrations (cm^-1): 34, 54, 62, 88, 111, 185, 204, 258, 270, 301, 353, 370, 378, 423, 426, 430, 464, 477, 509, 531, 578, 645, 679, 720, 789, 806, 831, 856, 858, 874, 914, 922, 947, 958, 964, 980, 1022, 1033, 1036, 1047, 1106, 1135, 1156, 1178, 1235, 1245, 1250, 1264, 1287, 1320, 1327, 1339, 1351, 1384, 1400, 1449, 1456, 1482, 1486, 1552, 1642, 1652, 1659, 1688, 3046, 3050, 3098, 3103, 3141, 3153, 3174, 3203, 3214, 3217, 3236, 3498, 3589, 3810
Zero-point energy: 145.8 kcal/mol
Entropy at 298.15 K (vibrations below 60 cm^-1 counted as 60): 484.4 J/(mol K)
Rotational constants (GHz): 1.751, 0.318, 0.293

## O=N[C@H](Br)CCF, C3H5BrFNO

Harmonic vibrations (cm^-1): 53, 65, 115, 185, 299, 333, 336, 471, 523, 697, 844, 923, 965, 1066, 1111, 1117, 1206, 1256, 1273, 1327, 1399, 1427, 1469, 1523, 1586, 3046, 3074, 3105, 3132, 3133
Zero-point energy: 53.0 kcal/mol
Entropy at 298.15 K (vibrations below 60 cm^-1 counted as 60): 381.9 J/(mol K)
Rotational constants (GHz): 1.864, 1.308, 0.864